**Computed electron affinities of radicals (gas phase, 298.15 K, from a machine-learned potential, ±0.02 eV)**

radical: anion | electron affinity (eV)
- [CH2]S(=O)(=O)c1ccc(C=C)cn1: C=Cc1ccc(S([CH2-])(=O)=O)nc1 | 2.438